# Bond lengths and angles, computed (isolated molecules, atoms numbered as in the SMILES, hydrogens last)

## NC(=O)[C@@H]1CS[C@@H](OC(=O)c2cn[nH]n2)C[C@@H](N)C1

bond: length (Å)
- N1-C2: 1.363
- C2=O3: 1.215
- C2-C4: 1.529
- C4-C5: 1.532
- C5-S6: 1.810
- S6-C7: 1.791
- C7-O8: 1.450
- O8-C9: 1.336
- C9=O10: 1.207
- C9-C11: 1.473
- C11:C12: 1.402
- C12:N13: 1.329
- N13:N14: 1.327
- N14:N15: 1.315
- C7-C16: 1.520
- C16-C17: 1.531
- C17-N18: 1.466
- C17-C19: 1.529
- C19-C4: 1.524
- N15:C11: 1.336

angle: value (degrees)
- N1-C2-O3: 121.6
- N1-C2-C4: 115.6
- O3-C2-C4: 122.7
- C2-C4-C5: 112.3
- C2-C4-C19: 110.6
- C5-C4-C19: 114.2
- C4-C5-S6: 113.9
- C5-S6-C7: 102.5
- S6-C7-O8: 108.4
- S6-C7-C16: 116.9
- O8-C7-C16: 107.7
- C7-O8-C9: 115.4
- O8-C9-O10: 125.2
- O8-C9-C11: 112.4

## NC(=O)[C@@H]1CS[C@@H]1[N+](=O)[O-]

bond: length (Å)
- N1-C2: 1.356
- C2=O3: 1.214
- C2-C4: 1.515
- C4-C5: 1.538
- C5-S6: 1.836
- S6-C7: 1.817
- C7-N8: 1.503
- N8=O9: 1.216
- N8-O10: 1.223
- C7-C4: 1.530

angle: value (degrees)
- N1-C2-O3: 123.9
- N1-C2-C4: 116.4
- O3-C2-C4: 119.6
- C2-C4-C5: 122.7
- C2-C4-C7: 114.7
- C5-C4-C7: 96.5
- C4-C5-S6: 89.8
- C5-S6-C7: 77.6
- S6-C7-N8: 110.2
- S6-C7-C4: 90.8
- N8-C7-C4: 112.7
- C7-N8-O9: 116.8
- C7-N8-O10: 117.2
- O9-N8-O10: 125.9

## NC(=O)[C@@H]1CS[C@@H]2CC[C@@H](C(=O)N[C@@H]3C[C@H]4SCCC[C@@]4(O)N3)[C@H]21

bond: length (Å)
- N1-C2: 1.347
- C2=O3: 1.229
- C2-C4: 1.512
- C4-C5: 1.555
- C5-S6: 1.837
- S6-C7: 1.804
- C7-C8: 1.517
- C8-C9: 1.553
- C9-C10: 1.558
- C10-C11: 1.521
- C11=O12: 1.225
- C11-N13: 1.354
- N13-C14: 1.466
- C14-C15: 1.522
- C15-C16: 1.532
- C16-S17: 1.798
- S17-C18: 1.818
- C18-C19: 1.537
- C19-C20: 1.521
- C20-C21: 1.523
- C21-O22: 1.415
- C21-N23: 1.458
- C10-C24: 1.536
- C24-C4: 1.528
- C24-C7: 1.514
- N23-C14: 1.441
- C21-C16: 1.557

angle: value (degrees)
- N1-C2-O3: 121.5
- N1-C2-C4: 117.1
- O3-C2-C4: 121.3
- C2-C4-C5: 116.5
- C2-C4-C24: 109.3
- C5-C4-C24: 106.4
- C4-C5-S6: 109.0
- C5-S6-C7: 90.1
- S6-C7-C8: 122.1
- S6-C7-C24: 103.0
- C8-C7-C24: 101.8
- C7-C8-C9: 102.1
- C8-C9-C10: 107.3
- C9-C10-C11: 111.6

## NC(=O)[C@@H]1CS[C@@H]2CC[C@H](C(=O)N[C@H]3C[C@@H]4SCCC[C@@]4(O)N3)[C@@H]21

bond: length (Å)
- N1-C2: 1.370
- C2=O3: 1.216
- C2-C4: 1.517
- C4-C5: 1.522
- C5-S6: 1.809
- S6-C7: 1.821
- C7-C8: 1.533
- C8-C9: 1.526
- C9-C10: 1.534
- C10-C11: 1.522
- C11=O12: 1.224
- C11-N13: 1.353
- N13-C14: 1.456
- C14-C15: 1.543
- C15-C16: 1.522
- C16-S17: 1.797
- S17-C18: 1.818
- C18-C19: 1.526
- C19-C20: 1.530
- C20-C21: 1.518
- C21-O22: 1.426
- C21-N23: 1.437
- C10-C24: 1.559
- C24-C4: 1.545
- C24-C7: 1.561
- N23-C14: 1.465
- C21-C16: 1.531

angle: value (degrees)
- N1-C2-O3: 121.6
- N1-C2-C4: 115.0
- O3-C2-C4: 123.3
- C2-C4-C5: 113.3
- C2-C4-C24: 116.6
- C5-C4-C24: 107.8
- C4-C5-S6: 103.5
- C5-S6-C7: 92.7
- S6-C7-C8: 115.2
- S6-C7-C24: 108.3
- C8-C7-C24: 106.2
- C7-C8-C9: 104.1
- C8-C9-C10: 104.0
- C9-C10-C11: 110.7

## NC(=O)[C@@H]1CS[C@@H]2CC[C@H](C(=O)N[C@H]3C[C@@H]4SCCC[C@@]4(O)N3)[C@H]21

bond: length (Å)
- N1-C2: 1.355
- C2=O3: 1.219
- C2-C4: 1.519
- C4-C5: 1.547
- C5-S6: 1.841
- S6-C7: 1.805
- C7-C8: 1.517
- C8-C9: 1.552
- C9-C10: 1.569
- C10-C11: 1.511
- C11=O12: 1.230
- C11-N13: 1.345
- N13-C14: 1.456
- C14-C15: 1.542
- C15-C16: 1.521
- C16-S17: 1.796
- S17-C18: 1.818
- C18-C19: 1.526
- C19-C20: 1.530
- C20-C21: 1.518
- C21-O22: 1.424
- C21-N23: 1.442
- C10-C24: 1.525
- C24-C4: 1.518
- C24-C7: 1.519
- N23-C14: 1.464
- C21-C16: 1.530

angle: value (degrees)
- N1-C2-O3: 122.9
- N1-C2-C4: 116.9
- O3-C2-C4: 120.0
- C2-C4-C5: 107.7
- C2-C4-C24: 120.2
- C5-C4-C24: 104.1
- C4-C5-S6: 108.0
- C5-S6-C7: 92.1
- S6-C7-C8: 122.2
- S6-C7-C24: 105.0
- C8-C7-C24: 102.5
- C7-C8-C9: 101.9
- C8-C9-C10: 106.5
- C9-C10-C11: 110.2

## NC(=O)[C@@H]1CS[C@@H]2O[C@H](B(O)O)C[C@@]2(F)C1

bond: length (Å)
- N1-C2: 1.361
- C2=O3: 1.216
- C2-C4: 1.530
- C4-C5: 1.531
- C5-S6: 1.819
- S6-C7: 1.801
- C7-O8: 1.402
- O8-C9: 1.465
- C9-B10: 1.586
- B10-O11: 1.359
- B10-O12: 1.353
- C9-C13: 1.544
- C13-C14: 1.514
- C14-F15: 1.399
- C14-C16: 1.508
- C16-C4: 1.539
- C14-C7: 1.520

angle: value (degrees)
- N1-C2-O3: 123.0
- N1-C2-C4: 117.7
- O3-C2-C4: 119.2
- C2-C4-C5: 117.3
- C2-C4-C16: 110.2
- C5-C4-C16: 113.1
- C4-C5-S6: 116.3
- C5-S6-C7: 94.0
- S6-C7-O8: 111.1
- S6-C7-C14: 113.2
- O8-C7-C14: 105.5
- C7-O8-C9: 107.9
- O8-C9-B10: 107.8
- O8-C9-C13: 106.0